## Geometry and vibrations of Cc1ccc(CC(=O)CC(F)(F)F)cc1, C11H11F3O (calculated, gas phase, Å, at the energy minimum)

26
C11H11F3O
H 2.173 -0.684 4.180
H 0.731 0.280 4.473
H 1.182 1.840 2.595
H 0.643 -1.936 -0.534
C 1.007 -0.291 2.420
H -2.697 1.262 -1.941
C 1.067 1.007 1.913
C 0.833 0.192 -0.352
F -1.381 -1.691 -2.402
H -1.900 0.199 -0.757
C -1.900 0.539 -1.792
C -2.196 -0.656 -2.659
C 0.767 -1.105 0.148
C 0.708 0.476 -1.830
F -2.066 -0.371 -3.959
C 0.981 1.248 0.548
H 1.525 1.103 -2.182
H 0.591 -1.454 4.178
H 1.029 2.264 0.176
H 0.717 -0.460 -2.388
H 0.802 -2.358 1.886
O -0.578 2.354 -2.547
C 1.128 -0.551 3.894
C 0.855 -1.342 1.517
F -3.445 -1.087 -2.465
C -0.577 1.224 -2.120

Vibrational wavenumbers, cm⁻¹: 20, 24, 29, 41, 65, 88, 133, 161, 261, 290, 339, 356, 378, 407, 413, 438, 499, 517, 541, 567, 609, 650, 692, 719, 766, 806, 833, 852, 857, 874, 948, 961, 972, 988, 1013, 1042, 1066, 1092, 1129, 1152, 1193, 1205, 1221, 1244, 1251, 1287, 1309, 1316, 1332, 1352, 1375, 1419, 1445, 1468, 1479, 1497, 1502, 1555, 1623, 1664, 1772, 3040, 3070, 3082, 3108, 3129, 3130, 3156, 3167, 3172, 3183, 3189
Zero-point energy: 524 kJ/mol
Entropy at 298.15 K (vibrations below 60 cm^-1 counted as 60): 506.7 J/(mol K)
Rotational constants (GHz): 1.118, 0.322, 0.281